## Conformers (calculated, isolated molecules, atoms numbered as in the SMILES, hydrogens last, from a machine-learned potential, ±0.4 kJ/mol)

### CS(=O)(=O)[C@@H]1CCO[C@@]2(CCO)COC[C@@H]2[C@@H]1OC(F)(F)F

conformer	shape	ΔE (kJ/mol)
1	C1-S2-C5-C6 49°; O8-C9-C10-C11 47°; C9-C10-C11-O12 -73°; C10-C11-O12-H35 58°; C16-C17-O18-C19 99°; hydrogen bond O12-H···O8 2.01 Å	0.0
2	C1-S2-C5-C6 49°; O8-C9-C10-C11 57°; C9-C10-C11-O12 78°; C10-C11-O12-H35 58°; C16-C17-O18-C19 97°	9.1
3	C1-S2-C5-C6 -73°; O8-C9-C10-C11 73°; C9-C10-C11-O12 -61°; C10-C11-O12-H35 -179°; C16-C17-O18-C19 115°	9.3
4	C1-S2-C5-C6 179°; O8-C9-C10-C11 60°; C9-C10-C11-O12 -161°; C10-C11-O12-H35 -173°; C16-C17-O18-C19 112°	9.4
5	C1-S2-C5-C6 56°; O8-C9-C10-C11 54°; C9-C10-C11-O12 79°; C10-C11-O12-H35 179°; C16-C17-O18-C19 102°	10.8

### CS(=O)(=O)[C@@H]1CCO[C@@]2(CCO)COC[C@@H]2[C@H]1OC(F)(F)F

conformer	shape	ΔE (kJ/mol)
1	C1-S2-C5-C6 -108°; O8-C9-C10-C11 171°; C9-C10-C11-O12 77°; C10-C11-O12-H35 61°; C16-C17-O18-C19 -139°; hydrogen bond O12-H···O4 2.13 Å	0.0
2	C1-S2-C5-C6 -139°; O8-C9-C10-C11 177°; C9-C10-C11-O12 78°; C10-C11-O12-H35 55°; C16-C17-O18-C19 -126°; hydrogen bond O12-H···O3 2.10 Å	1.3
3	C1-S2-C5-C6 -151°; O8-C9-C10-C11 177°; C9-C10-C11-O12 -70°; C10-C11-O12-H35 69°; C16-C17-O18-C19 -154°; hydrogen bond O12-H···O14 1.89 Å	3.5
4	C1-S2-C5-C6 -104°; O8-C9-C10-C11 37°; C9-C10-C11-O12 43°; C10-C11-O12-H35 -71°; C16-C17-O18-C19 -144°	8.0
5	C1-S2-C5-C6 -152°; O8-C9-C10-C11 45°; C9-C10-C11-O12 73°; C10-C11-O12-H35 -179°; C16-C17-O18-C19 -153°	8.8

### CS(=O)(=O)[C@@H]1CCO[C@@]2(CCO)COC[C@H]2[C@H]1OC(F)(F)F

conformer	shape	ΔE (kJ/mol)
1	C1-S2-C5-C6 -160°; O8-C9-C10-C11 -56°; C9-C10-C11-O12 74°; C10-C11-O12-H35 -46°; C16-C17-O18-C19 -93°; hydrogen bond O12-H···O8 1.97 Å	0.0
2	C1-S2-C5-C6 -74°; O8-C9-C10-C11 56°; C9-C10-C11-O12 -63°; C10-C11-O12-H35 54°; C16-C17-O18-C19 -137°; hydrogen bond O12-H···O8 2.06 Å	0.1
3	C1-S2-C5-C6 -166°; O8-C9-C10-C11 61°; C9-C10-C11-O12 -60°; C10-C11-O12-H35 54°; C16-C17-O18-C19 -141°; hydrogen bond O12-H···O8 2.13 Å	3.5
4	C1-S2-C5-C6 -174°; O8-C9-C10-C11 56°; C9-C10-C11-O12 -63°; C10-C11-O12-H35 54°; C16-C17-O18-C19 -136°; hydrogen bond O12-H···O8 2.05 Å	7.0
5	C1-S2-C5-C6 -74°; O8-C9-C10-C11 163°; C9-C10-C11-O12 71°; C10-C11-O12-H35 -173°; C16-C17-O18-C19 -138°	9.4